**Enthalpies of isomers (computed, gas phase, 298.15 K)**

**C7H12O3 (±1.9 kJ/mol)**

isomer	enthalpy above the lowest of these (kJ/mol)
CO/C=C/C(=O)CCOC	105.5
COC/C=C/C(=O)COC	142.6
CO[C@H]1C[C@@H](O)CCC1=O	0.0

**C6H9ClN4O (±0.9 kJ/mol)**

isomer	enthalpy above the lowest of these (kJ/mol)
CO/C=C/[C@](C)(Cl)c1nnn[nH]1	0.0
CO/C=C\[C@](C)(Cl)c1nnn[nH]1	4.9

**C15H25N5O2S (±1.4 kJ/mol)**

isomer	enthalpy above the lowest of these (kJ/mol)
CS[C@]1(C)C[C@H]([C@H](O)n2cnnn2)[C@@H]2CCC[C@@H](NC(C)=O)[C@@H]21	17.7
CS[C@]1(C)C[C@@H]([C@H](O)n2cnnn2)[C@H]2CCC[C@H](NC(C)=O)[C@H]21	20.5
CS[C@]1(C)C[C@H]([C@H](O)n2cnnn2)[C@@H]2CCC[C@H](NC(C)=O)[C@@H]21	14.6
CS[C@]1(C)C[C@H]([C@H](O)n2cnnn2)[C@H]2CCC[C@@H](NC(C)=O)[C@@H]21	0.0

**C5H11BO3 (±0.8 kJ/mol)**

isomer	enthalpy above the lowest of these (kJ/mol)
OC[C@@H]1C[C@H](B(O)O)C1	0.0
OC[C@@H]1C[C@@H](B(O)O)C1	7.3

**C8H12O4 (±0.9 kJ/mol)**

isomer	enthalpy above the lowest of these (kJ/mol)
CC(=O)[C@H]1CCC[C@H]1C(=O)OO	3.8
CC(=O)[C@H]1CCC[C@@H]1C(=O)OO	0.0

**C8H16O4Si (±2 kJ/mol)**

isomer	enthalpy above the lowest of these (kJ/mol)
C[Si](C)(C)CC(=O)C[C@H](O)C(=O)O	60.6
COC(=O)[C@H](C[Si](C)(C)C)C(=O)O	59.5
C[Si](C)(C)[C@H](CCC(=O)O)C(=O)O	0.0
C[Si](C)(C)COC(=O)OC[C@H]1CO1	252.8
C[Si](C)(C)CC(=O)OCCC(=O)O	29.7